Reaction enthalpies from bond strengths (calculated, gas phase, 298.15 K, bond dissociation enthalpies in kJ/mol, from a machine-learned potential, ±2 kJ/mol)

C#CC(C)(C)CN(C)C + N -> CN(C)CN + C#CC(C)C: ΔH 29 kJ/mol
  broken: C-C in C#CC(C)(C)CN(C)C 278, N-H in N 449
  formed: C-N in CN(C)CN 336, C-H in C#CC(C)C 362

C#CC(C)(C)CO + S -> C#CS + CC(C)CO: ΔH 42 kJ/mol
  broken: C-C in C#CC(C)(C)CO 518, S-H in S 380
  formed: C-S in C#CS 450, C-H in CC(C)CO 406

C#CC(C)(C)COC + Cl -> C#CC(C)(C)COCCl + [H][H]: ΔH 50 kJ/mol
  broken: C-H in C#CC(C)(C)COC 403, Cl-H in Cl 431
  formed: C-Cl in C#CC(C)(C)COCCl 349, H-H in [H][H] 435